Enthalpies of isomers of C5H7FO (computed, isolated molecules, 298.15 K, machine-learned potential, ±0.3 kcal/mol)

isomer	enthalpy above the lowest of these (kcal/mol)
C=CCCC(=O)F	0.0
COCC#CCF	57.1
OCCC#CCF	44.0
CCC(=C=O)CF	19.2
OCC#CCCF	43.8